Calculated reaction energies (gas phase, 298.15 K, ±2 to 5 kJ/mol)

{"reaction": "OCCc1csc(S)n1 + C -> CCc1csc(S)n1 + CO", "type": "exchange of groups with methane", "heat_of_reaction_kj_per_mol": 31.9}
{"reaction": "OCCc1cscn1 + O[N+](=O)[O-] -> O=[N+]([O-])c1nc(CCO)cs1 + O", "type": "nitration of the aromatic ring with nitric acid", "heat_of_reaction_kj_per_mol": -96.4}
{"reaction": "OCCc1nc(Cl)no1 + ClCl -> OC(Cl)Cc1nc(Cl)no1 + Cl", "type": "chlorination of a saturated carbon", "heat_of_reaction_kj_per_mol": -137.2}
{"reaction": "OCCc1nc(O)ns1 -> O=CCc1nc(O)ns1 + [H][H]", "type": "loss of hydrogen from the alcohol", "heat_of_reaction_kj_per_mol": 88.7}
{"reaction": "OCCc1nc2ccccc2o1 + O[N+](=O)[O-] -> O=[N+]([O-])c1cccc2nc(CCO)oc12 + O", "type": "nitration of the aromatic ring with nitric acid", "heat_of_reaction_kj_per_mol": -106.9}
{"reaction": "OCCc1nc[nH]n1 + O[N+](=O)[O-] -> O=[N+]([O-])c1nc(CCO)n[nH]1 + O", "type": "nitration of the aromatic ring with nitric acid", "heat_of_reaction_kj_per_mol": -90.3}
{"reaction": "OCCc1nccnc1OCN1CCC2CCCC3CCOC32C1 + ClCl -> OCCc1nccnc1OC(Cl)N1CCC2CCCC3CCOC32C1 + Cl", "type": "chlorination of a saturated carbon", "heat_of_reaction_kj_per_mol": -133.2}
{"reaction": "OCCc1nccnn1 + C -> CCO + Cc1nccnn1", "type": "exchange of groups with methane", "heat_of_reaction_kj_per_mol": 19.0}
{"reaction": "OCCc1nccs1 + C -> CCc1nccs1 + CO", "type": "exchange of groups with methane", "heat_of_reaction_kj_per_mol": 34.9}
{"reaction": "OCCc1ncn[nH]1 + ClCl -> OCC(Cl)c1ncn[nH]1 + Cl", "type": "chlorination of a saturated carbon", "heat_of_reaction_kj_per_mol": -119.4}
{"reaction": "OCCc1ncncn1 + ClCl -> OCC(Cl)c1ncncn1 + Cl", "type": "chlorination of a saturated carbon", "heat_of_reaction_kj_per_mol": -110.5}
{"reaction": "OCCc1ncsn1 -> C=Cc1ncsn1 + O", "type": "loss of water", "heat_of_reaction_kj_per_mol": 36.6}